Conformers of COCc1csc(C)c1 (computed, gas phase, atoms numbered as in the SMILES, hydrogens last, machine-learned potential, ±0.1 kcal/mol)

| conformer | shape | relative energy (kcal/mol) |
| --- | --- | --- |
| 1 | C1-O2-C3-C4 67°; O2-C3-C4-C5 -126° | 0.00 |
| 2 | C1-O2-C3-C4 -180°; O2-C3-C4-C5 0° | 0.71 |
| 3 | C1-O2-C3-C4 177°; O2-C3-C4-C5 127° | 0.82 |
| 4 | C1-O2-C3-C4 74°; O2-C3-C4-C5 26° | 0.91 |
| 5 | C1-O2-C3-C4 71°; O2-C3-C4-C5 34° | 0.94 |